**Geometry of O=C(NCCO)OCS, C4H9NO3S (calculated, gas phase, Å, at the energy minimum)**

18
C4H9NO3S
O 0.6180 -0.5688 1.4497
C 0.8277 0.1217 0.4760
N 0.0208 1.1009 0.0104
C -1.3322 1.2252 0.5059
C -2.3127 0.4292 -0.3240
O -2.2741 0.9751 -1.6365
O 1.9445 0.0305 -0.2878
C 2.8404 -0.9993 0.1129
S 2.3193 -2.6562 -0.3616
H 0.2160 1.4402 -0.9152
H -1.3426 0.8762 1.5352
H -1.6153 2.2766 0.4870
H -3.3136 0.5162 0.1067
H -2.0191 -0.6232 -0.3281
H -2.7659 0.4026 -2.2256
H 2.9952 -0.9583 1.1857
H 3.7646 -0.7979 -0.4174
H 1.4291 -2.7910 0.6267

Rotational constants (GHz): 2.625, 0.634, 0.595